# Calculated deprotonation enthalpies (isolated molecules, 298.15 K, ±0.5 kcal/mol)

## C#CCOC(=O)NCCc1ccccc1

| ion formed | atom | deprotonation enthalpy (kcal/mol) |
| --- | --- | --- |
| C#CCOC(=O)[N-]CCc1ccccc1 | N | 353.8 |
| [C-]#CCOC(=O)NCCc1ccccc1 | C | 366.6 |

## C#CCOC(=O)NCCl

| ion formed | atom | deprotonation enthalpy (kcal/mol) |
| --- | --- | --- |
| C#CCOC(=O)[N-]CCl | N | 344.3 |
| [C-]#CCOC(=O)NCCl | C | 361.0 |

## C#CCOC(=O)NCF

| ion formed | atom | deprotonation enthalpy (kcal/mol) |
| --- | --- | --- |
| C#CCOC(=O)[N-]CF | N | 349.7 |
| [C-]#CCOC(=O)NCF | C | 369.0 |

## C#CCOC(=O)NCN(C)C

| ion formed | atom | deprotonation enthalpy (kcal/mol) |
| --- | --- | --- |
| C#CCOC(=O)[N-]CN(C)C | N | 354.3 |
| [C-]#CCOC(=O)NCN(C)C | C | 371.5 |

## C#CCOC(=O)NCO

| ion formed | atom | deprotonation enthalpy (kcal/mol) |
| --- | --- | --- |
| C#CCOC(=O)[N-]CO | N | 350.5 |
| C#CCOC(=O)NC[O-] | O | 362.1 |
| [C-]#CCOC(=O)NCO | C | 369.4 |

## C#CCOC(=O)NCS

| ion formed | atom | deprotonation enthalpy (kcal/mol) |
| --- | --- | --- |
| C#CCOC(=O)NC[S-] | S | 342.4 |
| C#CCOC(=O)[N-]CS | N | 348.2 |
| [C-]#CCOC(=O)NCS | C | 369.5 |

## C#CCOC(=O)NCS(C)(=O)=O

| ion formed | atom | deprotonation enthalpy (kcal/mol) |
| --- | --- | --- |
| C#CCOC(=O)[N-]CS(C)(=O)=O | N | 340.2 |
| C#CCOC(=O)NCS([CH2-])(=O)=O | C | 359.0 |
| C#CCOC(=O)N[CH-]S(C)(=O)=O | C | 359.6 |
| [C-]#CCOC(=O)NCS(C)(=O)=O | C | 361.0 |

## C#CCOC(=O)NCSC

| ion formed | atom | deprotonation enthalpy (kcal/mol) |
| --- | --- | --- |
| C#CCOC(=O)[N-]CSC | N | 350.2 |
| [C-]#CCOC(=O)NCSC | C | 363.4 |